**Calculated bond dissociation enthalpies (isolated molecules, 298.15 K, from a machine-learned potential, ±2 kJ/mol)**

FC(F)(F)c1c[nH]c(C(F)(F)F)n1

| bond | radicals formed | bond dissociation enthalpy (kJ/mol) |
| --- | --- | --- |
| C-F | [F] + F[C](F)c1c[nH]c(C(F)(F)F)n1 | 509 |
| C-C | F[C](F)F + FC(F)(F)c1n[c]c[nH]1 | 480 |
| C-C | FC(F)(F)c1c[nH][c]n1 + F[C](F)F | 467 |
| C-F | F[C](F)c1nc(C(F)(F)F)c[nH]1 + [F] | 501 |
| C-H | FC(F)(F)c1[c][nH]c(C(F)(F)F)n1 + [H] | 513 |
| N-H | FC(F)(F)C1=C[N]C(C(F)(F)F)=N1 + [H] | 430 |

NCc1ccc(Cc2ccccc2)s1

| bond | radicals formed | bond dissociation enthalpy (kJ/mol) |
| --- | --- | --- |
| C-N | [NH2] + [CH2]c1ccc(Cc2ccccc2)s1 | 294 |
| C-C | [CH2]N + [c]1ccc(Cc2ccccc2)s1 | 419 |
| C-C | NCc1cc[c]s1 + [CH2]c1ccccc1 | 399 |
| C-C | [CH2]c1ccc(CN)s1 + [c]1ccccc1 | 366 |
| N-H | [NH]Cc1ccc(Cc2ccccc2)s1 + [H] | 422 |
| C-H | N[CH]c1ccc(Cc2ccccc2)s1 + [H] | 335 |
| C-H | NCc1[c]cc(Cc2ccccc2)s1 + [H] | 481 |
| C-H | NCc1c[c]c(Cc2ccccc2)s1 + [H] | 481 |
| C-H | NCc1ccc([CH]c2ccccc2)s1 + [H] | 335 |
| C-H | NCc1ccc(Cc2[c]cccc2)s1 + [H] | 472 |
| C-H | NCc1ccc(Cc2c[c]ccc2)s1 + [H] | 471 |
| C-H | NCc1ccc(Cc2cc[c]cc2)s1 + [H] | 472 |

CC(C)(C)CC(=O)CC(F)(F)F

| bond | radicals formed | bond dissociation enthalpy (kJ/mol) |
| --- | --- | --- |
| C-C | [CH3] + C[C](C)CC(=O)CC(F)(F)F | 360 |
| C-C | C[C](C)C + [CH2]C(=O)CC(F)(F)F | 335 |
| C-C | [CH2]C(C)(C)C + O=[C]CC(F)(F)F | 353 |
| C-C | CC(C)(C)C[C]=O + [CH2]C(F)(F)F | 344 |
| C-C | [CH2]C(=O)CC(C)(C)C + F[C](F)F | 384 |
| C-F | CC(C)(C)CC(=O)C[C](F)F + [F] | 528 |
| C-H | [CH2]C(C)(C)CC(=O)CC(F)(F)F + [H] | 428 |
| C-H | CC(C)(C)[CH]C(=O)CC(F)(F)F + [H] | 383 |
| C-H | CC(C)(C)CC(=O)[CH]C(F)(F)F + [H] | 410 |

C#CC=CCc1ccccc1

| bond | radicals formed | bond dissociation enthalpy (kJ/mol) |
| --- | --- | --- |
| C-C | [C]#C + [CH]=CCc1ccccc1 | 583 |
| C-C | [CH]=CC#C + [CH2]c1ccccc1 | 384 |
| C-C | C#CC=C[CH2] + [c]1ccccc1 | 354 |
| C-H | [C]#CC=CCc1ccccc1 + [H] | 542 |
| C-H | C#C[C]=CCc1ccccc1 + [H] | 429 |
| C-H | C#CC=[C]Cc1ccccc1 + [H] | 461 |
| C-H | C#CC=C[CH]c1ccccc1 + [H] | 317 |
| C-H | C#CC=CCc1[c]cccc1 + [H] | 471 |
| C-H | C#CC=CCc1c[c]ccc1 + [H] | 471 |
| C-H | C#CC=CCc1cc[c]cc1 + [H] | 472 |

CSC1CC(=O)N(C(F)(F)F)C1

| bond | radicals formed | bond dissociation enthalpy (kJ/mol) |
| --- | --- | --- |
| C-S | [CH3] + O=C1CC([S])CN1C(F)(F)F | 313 |
| C-S | C[S] + O=C1C[CH]CN1C(F)(F)F | 295 |
| C-N | CSC1C[N]C(=O)C1 + F[C](F)F | 421 |
| C-F | CSC1CC(=O)N([C](F)F)C1 + [F] | 524 |
| C-H | [CH2]SC1CC(=O)N(C(F)(F)F)C1 + [H] | 394 |
| C-H | CS[C]1CC(=O)N(C(F)(F)F)C1 + [H] | 384 |
| C-H | CSC1[CH]C(=O)N(C(F)(F)F)C1 + [H] | 395 |
| C-H | CSC1[CH]N(C(F)(F)F)C(=O)C1 + [H] | 391 |

CC(=O)CC1CCC([N+](=O)[O-])CC1

| bond | radicals formed | bond dissociation enthalpy (kJ/mol) |
| --- | --- | --- |
| C-C | [CH3] + O=[C]CC1CCC([N+](=O)[O-])CC1 | 355 |
| C-C | C[C]=O + [CH2]C1CCC([N+](=O)[O-])CC1 | 351 |
| C-C | [CH2]C(C)=O + O=[N+]([O-])C1CC[CH]CC1 | 351 |
| C-H | [CH2]C(=O)CC1CCC([N+](=O)[O-])CC1 + [H] | 404 |
| C-H | CC(=O)[CH]C1CCC([N+](=O)[O-])CC1 + [H] | 387 |
| C-H | CC(=O)C[C]1CCC([N+](=O)[O-])CC1 + [H] | 407 |
| C-H | CC(=O)CC1[CH]CC([N+](=O)[O-])CC1 + [H] | 416 |
| C-H | CC(=O)CC1C[CH]C([N+](=O)[O-])CC1 + [H] | 415 |
| C-H | CC(=O)CC1CC[C]([N+](=O)[O-])CC1 + [H] | 394 |
| C-N | CC(=O)CC1CC[CH]CC1 + O=[N+][O-] | 264 |

COC(=O)c1cncc(C(C)(C)C)c1

| bond | radicals formed | bond dissociation enthalpy (kJ/mol) |
| --- | --- | --- |
| C-O | [CH3] + CC(C)(C)c1cncc(C([O])=O)c1 | 370 |
| C-O | C[O] + CC(C)(C)c1cncc([C]=O)c1 | 422 |
| C-C | CO[C]=O + CC(C)(C)c1c[c]cnc1 | 451 |
| C-C | COC(=O)c1c[c]cnc1 + C[C](C)C | 418 |
| C-C | COC(=O)c1cncc([C](C)C)c1 + [CH3] | 319 |
| C-H | [CH2]OC(=O)c1cncc(C(C)(C)C)c1 + [H] | 415 |
| C-H | COC(=O)c1[c]ncc(C(C)(C)C)c1 + [H] | 452 |
| C-H | COC(=O)c1cn[c]c(C(C)(C)C)c1 + [H] | 442 |
| C-H | [CH2]C(C)(C)c1cncc(C(=O)OC)c1 + [H] | 427 |
| C-H | COC(=O)c1[c]c(C(C)(C)C)cnc1 + [H] | 469 |

CCc1ccc(OC)o1

| bond | radicals formed | bond dissociation enthalpy (kJ/mol) |
| --- | --- | --- |
| C-C | [CH3] + [CH2]c1ccc(OC)o1 | 307 |
| C-C | [CH2]C + COc1cc[c]o1 | 470 |
| C-O | CCc1cc[c]o1 + C[O] | 454 |
| C-O | CCc1ccc([O])o1 + [CH3] | 181 |
| C-H | [CH2]Cc1ccc(OC)o1 + [H] | 427 |
| C-H | C[CH]c1ccc(OC)o1 + [H] | 350 |
| C-H | CCc1[c]cc(OC)o1 + [H] | 500 |
| C-H | CCc1c[c]c(OC)o1 + [H] | 505 |
| C-H | [CH2]Oc1ccc(CC)o1 + [H] | 413 |